## Calculated enthalpies of isomers (isolated molecules, 298.15 K)

### C8H16N2OS (±0.9 kJ/mol)

isomer	enthalpy above the lowest of these (kJ/mol)
CS[C@H]1CCC[C@H](NC(C)=O)N1	1
CS[C@H]1CCC[C@@H](NC(C)=O)N1	0

### C4H9ClO2S (±1.5 kJ/mol)

isomer	enthalpy above the lowest of these (kJ/mol)
CC[C@H](Cl)S(C)(=O)=O	0
CO[C@](O)(CCl)SC	16

### C15H25NS (±3 kJ/mol)

isomer	enthalpy above the lowest of these (kJ/mol)
C1CC(C[C@]23CCC[C@H]2[C@@H]2SCC[C@@H]2NC3)C1	67
C(=N\[C@H]1C[C@H]2CCCC[C@@H]2CS1)/C1CCCC1	0
CC(C)[C@H]1CCSC[C@@H]1C#C[C@@H]1CCCNC1	142
C1C[C@H]2C[C@H](NC[C@H]3CC[C@@H]4CC[C@@H]43)S[C@H]2C1	69

### C10H16OSi (±0.9 kJ/mol)

isomer	enthalpy above the lowest of these (kJ/mol)
C[Si](C)(C)[C@H]1C[C@H]1c1ccco1	0
C[Si](C)(C)[C@H]1C[C@@H]1c1ccco1	4

### C3H7N5O (±1.7 kJ/mol)

isomer	enthalpy above the lowest of these (kJ/mol)
CNc1nonc1NN	213
CO[C@H](N)c1nn[nH]n1	53
NCNNc1cnno1	166
Nc1nnn(CCO)n1	0

### C9H10O2 (±2 kJ/mol)

isomer	enthalpy above the lowest of these (kJ/mol)
CC#CC[C@H](C#CC)C(=O)O	327
C#CCC[C@H](C#CC)C(=O)O	337
CC(=O)c1cccc(CO)c1	80
C#CC[C@H](C#CC)OC(C)=O	368
CCOC(=O)c1ccccc1	32
Cc1ccc(CC(=O)O)cc1	0
C#C/C=C\[C@H]1C[C@@H]1OC(C)=O	346
COC(=O)C1C=CC=CC=C1	180
COc1ccc(/C=C\O)cc1	165
c1cc([C@H]2CO2)oc1C1CC1	336
C/C(O)=C/Oc1ccccc1	147
C#CCC(=O)/C=C/CC(C)=O	305

### C7H7N3O5S (±1.1 kJ/mol)

isomer	enthalpy above the lowest of these (kJ/mol)
CS(=O)(=O)c1nncc(/C=N\O)c1C(=O)O	11
CS(=O)(=O)c1nncc(/C=N/O)c1C(=O)O	0

### C8H17O3P (±2 kJ/mol)

isomer	enthalpy above the lowest of these (kJ/mol)
CC(=O)O[C@H](CCO)CP(C)C	305
CC(=O)O[C@H](CCCO)P(C)C	329
COCC[C@H](OC(C)=O)P(C)C	366
COP(=O)(OC)C1CCCCC1	92
CC(C)[C@H]1CCC[C@@H]1P(=O)(O)O	0